Vibrations (calculated, gas phase, harmonic)

NC(=O)c1ccc(B(O)O)o1, C5H6BNO4

Frequencies (harmonic, cm-1): 41, 68, 96, 99, 128, 196, 220, 305, 402, 423, 509, 525, 544, 552, 603, 612, 631, 671, 710, 770, 844, 911, 943, 968, 1012, 1030, 1031, 1090, 1145, 1182, 1236, 1363, 1374, 1380, 1454, 1578, 1616, 1643, 1761, 3263, 3281, 3617, 3760, 3862, 3881
Zero-point energy: 319.0 kJ/mol
Entropy at 298.15 K (vibrations below 60 cm^-1 counted as 60): 430.7 J/(mol K)
Rotational constants (GHz): 2.679, 0.620, 0.504

O=Cc1nnncc1C(=O)Nc1ccncn1, C9H6N6O2

Frequencies (harmonic, cm-1): 20, 39, 63, 80, 94, 131, 204, 211, 258, 271, 312, 378, 381, 384, 436, 478, 512, 562, 599, 680, 694, 722, 745, 791, 801, 842, 861, 872, 883, 917, 977, 988, 995, 1006, 1025, 1028, 1092, 1095, 1171, 1195, 1216, 1229, 1243, 1324, 1326, 1349, 1380, 1408, 1423, 1496, 1553, 1580, 1588, 1620, 1647, 1737, 1768, 3034, 3184, 3196, 3225, 3271, 3389
Zero-point energy: 412.6 kJ/mol
Entropy at 298.15 K (vibrations below 60 cm^-1 counted as 60): 490.2 J/(mol K)
Rotational constants (GHz): 1.239, 0.259, 0.215

CS[C@H]1CCC[C@H]1S(C)(=O)=O, C7H14O2S2

Frequencies (harmonic, cm-1): 49, 86, 114, 126, 150, 178, 196, 209, 220, 260, 297, 326, 348, 432, 458, 506, 579, 632, 727, 740, 774, 791, 841, 905, 911, 952, 974, 975, 978, 980, 998, 1026, 1063, 1132, 1150, 1177, 1203, 1236, 1250, 1280, 1299, 1319, 1339, 1342, 1355, 1362, 1363, 1366, 1456, 1470, 1478, 1490, 1492, 1498, 1518, 3019, 3037, 3058, 3060, 3075, 3081, 3084, 3118, 3119, 3131, 3140, 3143, 3162, 3180
Zero-point energy: 549.0 kJ/mol
Entropy at 298.15 K (vibrations below 60 cm^-1 counted as 60): 458.5 J/(mol K)
Rotational constants (GHz): 1.109, 0.807, 0.590

CO[C@H](O)CCCO, C5H12O3

Frequencies (harmonic, cm-1): 46, 93, 107, 185, 216, 238, 302, 315, 332, 395, 465, 547, 651, 684, 793, 863, 895, 970, 992, 1054, 1098, 1111, 1137, 1173, 1186, 1194, 1228, 1255, 1302, 1318, 1369, 1383, 1402, 1412, 1456, 1476, 1478, 1481, 1496, 1510, 1523, 1526, 3008, 3011, 3015, 3044, 3049, 3064, 3092, 3093, 3107, 3145, 3641, 3856
Zero-point energy: 465.2 kJ/mol
Entropy at 298.15 K (vibrations below 60 cm^-1 counted as 60): 396.2 J/(mol K)
Rotational constants (GHz): 3.222, 1.288, 1.163

N[C@]12CC[C@H]1C[C@H](OC(F)(F)F)N2, C7H11F3N2O

Frequencies (harmonic, cm-1): 35, 58, 72, 123, 182, 226, 263, 325, 356, 394, 417, 431, 468, 483, 582, 606, 632, 653, 670, 727, 761, 772, 800, 833, 867, 895, 922, 943, 955, 980, 1006, 1039, 1072, 1111, 1129, 1158, 1170, 1179, 1224, 1235, 1246, 1262, 1264, 1303, 1312, 1318, 1334, 1354, 1384, 1419, 1456, 1477, 1492, 1500, 1652, 3066, 3072, 3078, 3102, 3129, 3129, 3138, 3143, 3504, 3568, 3600
Zero-point energy: 502.8 kJ/mol
Entropy at 298.15 K (vibrations below 60 cm^-1 counted as 60): 444.4 J/(mol K)
Rotational constants (GHz): 1.840, 0.467, 0.434

N[C@]12CC[C@H]1C[C@@H](OC(F)(F)F)N2, C7H11F3N2O

Frequencies (harmonic, cm-1): 32, 58, 98, 109, 183, 244, 282, 322, 357, 396, 398, 434, 443, 509, 586, 596, 632, 636, 678, 718, 744, 772, 799, 821, 862, 871, 918, 956, 966, 988, 1002, 1024, 1063, 1114, 1123, 1149, 1165, 1185, 1221, 1235, 1247, 1260, 1271, 1311, 1314, 1332, 1338, 1354, 1381, 1413, 1464, 1474, 1484, 1500, 1643, 3067, 3073, 3084, 3100, 3121, 3126, 3132, 3145, 3506, 3596, 3605
Zero-point energy: 502.6 kJ/mol
Entropy at 298.15 K (vibrations below 60 cm^-1 counted as 60): 442.0 J/(mol K)
Rotational constants (GHz): 1.552, 0.519, 0.512